Computed electron affinities of radicals (isolated molecules, 298.15 K, ±2 kJ/mol)

radical	anion	electron affinity (kJ/mol)
NC(=O)[C]1CCC(C(=O)O)C1	NC(=O)[C-]1CCC(C(=O)O)C1	143
NC(=O)[C]1CCC(C(F)(F)F)C1	NC(=O)[C-]1CCC(C(F)(F)F)C1	153
NC(=O)C1CC[C](C(=O)O)C1	NC(=O)C1CC[C-](C(=O)O)C1	193
[NH]C(=O)C1CCC(C(F)(F)F)C1	[NH-]C(=O)C1CCC(C(F)(F)F)C1	307
[NH]C(=O)C1CCC(C(=O)O)C1	[NH-]C(=O)C1CCC(C(=O)O)C1	369
NC(=O)C1CCC(C([O])=O)C1	NC(=O)C1CCC(C(=O)[O-])C1	393